Torsional profiles (computed, isolated molecules, the rest relaxed at each angle, atoms numbered as in the SMILES, hydrogens last, ±0.1 kcal/mol)

**CC[C@@H](Cl)SC**

C2-C3-S5-C6 angle (degrees): energy (kcal/mol)
-150: 2.7
-120: 4.9
-90: 2.6
-60: 0.7
-30: 2.4
0: 5.2
30: 4.5
60: 2.7
90: 3.0
120: 3.5
150: 1.2
180: 0.0

**C#CCC(=O)NC**

C2-C3-C4-O5 angle (degrees): energy (kcal/mol)
-150: 0.6
-120: 2.1
-90: 3.1
-60: 3.7
-30: 4.0
0: 4.3
30: 4.0
60: 3.7
90: 3.1
120: 2.1
150: 0.6
180: 0.0